# Electron affinities of radicals, computed (gas phase, 298.15 K, machine-learned potential, ±0.6 kcal/mol)

{"radical": "[O]N=Cc1ccc2cc(Cl)cc(C(=O)Oc3ccccc3)c2c1", "anion": "O=C(Oc1ccccc1)c1cc(Cl)cc2ccc(C=N[O-])cc12", "electron_affinity_kcal_per_mol": 53.3}
{"radical": "O=C([CH]Br)c1cccc(Cl)c1", "anion": "O=C([CH-]Br)c1cccc(Cl)c1", "electron_affinity_kcal_per_mol": 59.1}